Calculated bond lengths and angles of FC(F)(F)O[C@@H]1CC[C@@H]2CCCCC[C@@H]2SC1 (gas phase, atoms numbered as in the SMILES, hydrogens last)

| bond | length (Å) |
| --- | --- |
| F1-C2 | 1.342 |
| C2-F3 | 1.343 |
| C2-F4 | 1.321 |
| C2-O5 | 1.331 |
| O5-C6 | 1.451 |
| C6-C7 | 1.521 |
| C7-C8 | 1.532 |
| C8-C9 | 1.531 |
| C9-C10 | 1.534 |
| C10-C11 | 1.528 |
| C11-C12 | 1.524 |
| C12-C13 | 1.527 |
| C13-C14 | 1.531 |
| C14-C15 | 1.532 |
| C15-S16 | 1.821 |
| S16-C17 | 1.803 |
| C17-C6 | 1.517 |
| C15-C9 | 1.538 |
| C6-H18 | 1.092 |
| C7-H19 | 1.090 |
| C7-H20 | 1.094 |
| C8-H21 | 1.091 |
| C8-H22 | 1.091 |
| C9-H23 | 1.097 |
| C10-H24 | 1.094 |
| C10-H25 | 1.092 |
| C11-H26 | 1.095 |
| C11-H27 | 1.092 |
| C12-H28 | 1.092 |
| C12-H29 | 1.094 |
| C13-H30 | 1.091 |
| C13-H31 | 1.094 |
| C14-H32 | 1.090 |
| C14-H33 | 1.094 |
| C15-H34 | 1.093 |
| C17-H35 | 1.092 |
| C17-H36 | 1.089 |

| angle | value (degrees) |
| --- | --- |
| F1-C2-F3 | 106.0 |
| F1-C2-F4 | 108.1 |
| F1-C2-O5 | 112.8 |
| F3-C2-F4 | 108.2 |
| F3-C2-O5 | 112.9 |
| F4-C2-O5 | 108.7 |
| C2-O5-C6 | 115.7 |
| O5-C6-C7 | 107.0 |
| O5-C6-C17 | 109.2 |
| C7-C6-C17 | 116.3 |
| C6-C7-C8 | 115.0 |
| C7-C8-C9 | 116.7 |
| C8-C9-C10 | 109.1 |
| C8-C9-C15 | 113.3 |